Reaction enthalpies from bond strengths, computed (gas phase, 298.15 K, bond dissociation enthalpies in kJ/mol, ±1.8 kJ/mol):

CC(S)CCO + C → COCCC(C)S + [H][H]: ΔH 94 kJ/mol
  broken: O-H in CC(S)CCO 439, C-H in C 438
  formed: O-C in COCCC(C)S 348, H-H in [H][H] 435